## Conformers, computed (gas phase, atoms numbered as in the SMILES, hydrogens last, from a machine-learned potential, ±0.004 eV)

### FC(F)(F)C1=CCC[C@@H]1Oc1ccccc1

conformer,shape,relative energy (eV)
1,F1-C2-C5-C6 -5°; C8-C9-O10-C11 82°; C9-O10-C11-C12 -7°,0.000
2,F1-C2-C5-C6 -10°; C8-C9-O10-C11 79°; C9-O10-C11-C12 176°,0.031
3,F1-C2-C5-C6 118°; C8-C9-O10-C11 100°; C9-O10-C11-C12 57°,0.084
4,F1-C2-C5-C6 -7°; C8-C9-O10-C11 -48°; C9-O10-C11-C12 -85°,0.088
5,F1-C2-C5-C6 118°; C8-C9-O10-C11 -58°; C9-O10-C11-C12 171°,0.138

### FC(F)(F)[C@@H]1C=CCC1

conformer,shape,relative energy (eV)
1,F1-C2-C5-C6 -178°,0.000
2,F1-C2-C5-C6 178°,0.008

### FC(F)(F)[C@@H]1CCC=C1Cl

conformer,shape,relative energy (eV)
1,F1-C2-C5-C6 56°,0.000
2,F1-C2-C5-C6 -54°,0.028